# Computed conformers (gas phase, atoms numbered as in the SMILES, hydrogens last, from a machine-learned potential, ±0.004 eV)

## COCOC(=O)/C=C\[N+](=O)[O-]

conformer: shape, relative energy (eV)
1: C1-O2-C3-O4 -68°; O2-C3-O4-C5 -81°; C3-O4-C5-O6 -5°; O4-C5-C7-C8 -82°; C7-C8-N9-O10 172°, 0.000
2: C1-O2-C3-O4 71°; O2-C3-O4-C5 -168°; C3-O4-C5-O6 -10°; O4-C5-C7-C8 -75°; C7-C8-N9-O10 167°, 0.000
3: C1-O2-C3-O4 -71°; O2-C3-O4-C5 170°; C3-O4-C5-O6 10°; O4-C5-C7-C8 78°; C7-C8-N9-O10 10°, 0.000
4: C1-O2-C3-O4 78°; O2-C3-O4-C5 -102°; C3-O4-C5-O6 8°; O4-C5-C7-C8 85°; C7-C8-N9-O10 -175°, 0.013

## O=Cc1cccnc1F

1: O1-C2-C3-C4 0°, 0.000
2: O1-C2-C3-C4 -179°, 0.126

## C=C/C=C\C(=O)c1ccc(OC)cc1

1: C1-C2-C3-C4 -180°; C3-C4-C5-O6 -20°; C4-C5-C7-C8 -16°; C9-C10-O11-C12 -1°, 0.000
2: C1-C2-C3-C4 -180°; C3-C4-C5-O6 -21°; C4-C5-C7-C8 -17°; C9-C10-O11-C12 179°, 0.000
3: C1-C2-C3-C4 179°; C3-C4-C5-O6 128°; C4-C5-C7-C8 167°; C9-C10-O11-C12 -180°, 0.057
4: C1-C2-C3-C4 180°; C3-C4-C5-O6 130°; C4-C5-C7-C8 164°; C9-C10-O11-C12 0°, 0.059

## CN[C@@]12CS[C@@H](C(N)=O)C[C@H]1CSC[C@@H]2CN

1: C1-N2-C3-C4 66°; S5-C6-C7-N8 9°; C6-C7-N8-H25 -177°; C14-C15-C16-N17 59°; C15-C16-N17-H37 -84°, 0.000
2: C1-N2-C3-C4 -168°; S5-C6-C7-N8 37°; C6-C7-N8-H25 -179°; C14-C15-C16-N17 67°; C15-C16-N17-H37 -172°, 0.036
3: C1-N2-C3-C4 -168°; S5-C6-C7-N8 -54°; C6-C7-N8-H25 174°; C14-C15-C16-N17 71°; C15-C16-N17-H37 57°, 0.056
4: C1-N2-C3-C4 -170°; S5-C6-C7-N8 32°; C6-C7-N8-H25 -179°; C14-C15-C16-N17 175°; C15-C16-N17-H37 25°; hydrogen bond N17-H···N2 2.18 Å, 0.079
5: C1-N2-C3-C4 -168°; S5-C6-C7-N8 34°; C6-C7-N8-H25 -9°; C14-C15-C16-N17 -42°; C15-C16-N17-H37 -85°, 0.120

## CN[C@@]12CS[C@H](C(N)=O)C[C@@H]1CSC[C@@H]2CN

1: C1-N2-C3-C4 -173°; S5-C6-C7-N8 91°; C6-C7-N8-H25 -167°; C14-C15-C16-N17 171°; C15-C16-N17-H37 39°; hydrogen bond N17-H···N2 2.19 Å, 0.000
2: C1-N2-C3-C4 67°; S5-C6-C7-N8 -8°; C6-C7-N8-H25 175°; C14-C15-C16-N17 67°; C15-C16-N17-H37 77°, 0.010
3: C1-N2-C3-C4 -69°; S5-C6-C7-N8 47°; C6-C7-N8-H25 -13°; C14-C15-C16-N17 60°; C15-C16-N17-H37 50°; N2 on C3 equatorial; C15 on C3 axial; C7 on C6 equatorial; C12 on C11 equatorial; N2 on C3 axial; C4 on C3 equatorial; C10 on C11 axial; C16 on C15 axial, 0.026
4: C1-N2-C3-C4 -169°; S5-C6-C7-N8 -25°; C6-C7-N8-H25 -178°; C14-C15-C16-N17 157°; C15-C16-N17-H37 -62°; hydrogen bond N17-H···N2 2.27 Å, 0.037
5: C1-N2-C3-C4 165°; S5-C6-C7-N8 -27°; C6-C7-N8-H25 -179°; C14-C15-C16-N17 67°; C15-C16-N17-H37 70°, 0.046

## CN[C@@]12CS[C@H](C(N)=O)C[C@@H]1CSC[C@H]2CN

1: C1-N2-C3-C4 53°; S5-C6-C7-N8 8°; C6-C7-N8-H25 8°; C14-C15-C16-N17 84°; C15-C16-N17-H37 -62°; N2 on C3 axial; C15 on C3 equatorial; C7 on C6 axial; C12 on C11 axial; N2 on C3 equatorial; C4 on C3 axial; C10 on C11 equatorial; C16 on C15 axial, 0.000
2: C1-N2-C3-C4 -167°; S5-C6-C7-N8 13°; C6-C7-N8-H25 174°; C14-C15-C16-N17 -178°; C15-C16-N17-H37 -81°, 0.035
3: C1-N2-C3-C4 -170°; S5-C6-C7-N8 13°; C6-C7-N8-H25 172°; C14-C15-C16-N17 -67°; C15-C16-N17-H37 65°, 0.114
4: C1-N2-C3-C4 -62°; S5-C6-C7-N8 -12°; C6-C7-N8-H25 177°; C14-C15-C16-N17 -67°; C15-C16-N17-H37 -164°, 0.186
5: C1-N2-C3-C4 -166°; S5-C6-C7-N8 156°; C6-C7-N8-H25 -176°; C14-C15-C16-N17 -178°; C15-C16-N17-H37 164°, 0.230